Bonds broken and formed (calculated, isolated molecules, 298.15 K, bond dissociation enthalpies in kJ/mol, machine-learned potential, ±1.9 kJ/mol):

Nc1nc(F)c[nH]1 + Cl -> Fc1c[nH]c(Cl)n1 + N; broken C-N in Nc1nc(F)c[nH]1 464.5, Cl-H in Cl 431.1; formed C-Cl in Fc1c[nH]c(Cl)n1 414.9, N-H in N 448.6; ΔH 895.6 - 863.5 = 32.1 kJ/mol